Bond dissociation enthalpies (computed, gas phase, 298.15 K, ±2 kJ/mol)

NCC1CCC(N)CC1:

bond	radicals formed	bond dissociation enthalpy (kJ/mol)
N-H	[NH]C1CCC(CN)CC1 + hydrogen atom, [H]	421.0
C-H	NCC1C[CH]C(N)CC1 + hydrogen atom, [H]	418.1
N-H	[NH]CC1CCC(N)CC1 + hydrogen atom, [H]	414.7
C-H	NCC1[CH]CC(N)CC1 + hydrogen atom, [H]	414.5
C-H	NC[C]1CCC(N)CC1 + hydrogen atom, [H]	408.2
C-H	N[CH]C1CCC(N)CC1 + hydrogen atom, [H]	385.5
C-H	NCC1CC[C](N)CC1 + hydrogen atom, [H]	381.4
C-N	NCC1CC[CH]CC1 + amino radical, [NH2]	363.2
C-N	amino radical, [NH2] + [CH2]C1CCC(N)CC1	357.5
C-C	[CH2]N + NC1CC[CH]CC1	341.1

CC1CCNC1[N+](=O)[O-]:

bond	radicals formed	bond dissociation enthalpy (kJ/mol)
C-H	[CH2]C1CCNC1[N+](=O)[O-] + hydrogen atom, [H]	427.9
N-H	CC1CC[N]C1[N+](=O)[O-] + hydrogen atom, [H]	416.6
C-H	CC1[CH]CNC1[N+](=O)[O-] + hydrogen atom, [H]	410.2
C-H	C[C]1CCNC1[N+](=O)[O-] + hydrogen atom, [H]	396.9
C-H	CC1C[CH]NC1[N+](=O)[O-] + hydrogen atom, [H]	389.2
C-C	methyl radical, [CH3] + O=[N+]([O-])C1[CH]CCN1	366.6
C-H	CC1CCN[C]1[N+](=O)[O-] + hydrogen atom, [H]	342.9
C-N	CC1[CH]NCC1 + O=[N+][O-]	249.7

CCC(C)(C)CC1CC1:

bond	radicals formed	bond dissociation enthalpy (kJ/mol)
C-H	CCC(C)(C)CC1[CH]C1 + hydrogen atom, [H]	454.3
C-H	CCC(C)(C)C[C]1CC1 + hydrogen atom, [H]	441.4
C-H	[CH2]C(C)(CC)CC1CC1 + hydrogen atom, [H]	426.5
C-H	[CH2]CC(C)(C)CC1CC1 + hydrogen atom, [H]	421.7
C-H	C[CH]C(C)(C)CC1CC1 + hydrogen atom, [H]	412.8
C-C	[CH2]C(C)(C)CC + [CH]1CC1	412.7
C-H	CCC(C)(C)[CH]C1CC1 + hydrogen atom, [H]	407.3
C-C	methyl radical, [CH3] + [CH2]C(C)(C)CC1CC1	372.5
C-C	CC[C](C)CC1CC1 + methyl radical, [CH3]	363.3
C-C	ethyl radical, [CH2]C + C[C](C)CC1CC1	356.6
C-C	CC[C](C)C + [CH2]C1CC1	347.8